Deprotonation enthalpies (computed, gas phase, 298.15 K, ±0.5 kcal/mol)

C#CC=CC=CC=O:

{"ion_formed": "[C-]#CC=CC=CC=O", "atom": "C", "deprotonation_enthalpy_kcal_per_mol": 359.0}

C#CC=CC=CCC:

{"ion_formed": "[C-]#CC=CC=CCC", "atom": "C", "deprotonation_enthalpy_kcal_per_mol": 371.5}

C#CCC=CC=C:

{"ion_formed": "[C-]#CCC=CC=C", "atom": "C", "deprotonation_enthalpy_kcal_per_mol": 377.1}

C#CCC=CC=CC#CC:

{"ion_formed": "[C-]#CCC=CC=CC#CC", "atom": "C", "deprotonation_enthalpy_kcal_per_mol": 375.3}

C#CCC=CC=CC(C)C:

{"ion_formed": "[C-]#CCC=CC=CC(C)C", "atom": "C", "deprotonation_enthalpy_kcal_per_mol": 377.7}

C#CCC=CC=CCOC:

{"ion_formed": "[C-]#CCC=CC=CCOC", "atom": "C", "deprotonation_enthalpy_kcal_per_mol": 375.2}

C#CCC=CC=CN:

{"ion_formed": "C#CCC=CC=C[NH-]", "atom": "N", "deprotonation_enthalpy_kcal_per_mol": 360.0}
{"ion_formed": "[C-]#CCC=CC=CN", "atom": "C", "deprotonation_enthalpy_kcal_per_mol": 374.9}

C#CCC=CC=CN(C)C:

{"ion_formed": "[C-]#CCC=CC=CN(C)C", "atom": "C", "deprotonation_enthalpy_kcal_per_mol": 379.7}

C#CCC=CC=Cc1ccncc1:

{"ion_formed": "[C-]#CCC=CC=Cc1ccncc1", "atom": "C", "deprotonation_enthalpy_kcal_per_mol": 372.6}